Conformers, computed (gas phase, atoms numbered as in the SMILES, hydrogens last, machine-learned potential, ±0.1 kcal/mol):

Nc1ccccc1CC#C[C@H]1CCS[C@@H]1O:

| conformer | shape | energy above the lowest (kcal/mol) |
| --- | --- | --- |
| 1 | H17-N1-C2-C3 141°; C6-C7-C8-C9 -118°; S14-C15-O16-H31 39° | 0.00 |
| 2 | H17-N1-C2-C3 144°; C6-C7-C8-C9 -114°; S14-C15-O16-H31 23° | 1.39 |
| 3 | H17-N1-C2-C3 145°; C6-C7-C8-C9 -114°; S14-C15-O16-H31 26° | 1.44 |
| 4 | H17-N1-C2-C3 -16°; C6-C7-C8-C9 114°; S14-C15-O16-H31 27° | 1.64 |
| 5 | H17-N1-C2-C3 -144°; C6-C7-C8-C9 115°; S14-C15-O16-H31 25° | 1.65 |

COC(=O)[C@H](C=O)/C=C/N(C)C:

| conformer | shape | energy above the lowest (kcal/mol) |
| --- | --- | --- |
| 1 | C1-O2-C3-O4 -4°; O2-C3-C5-C6 -82°; C3-C5-C6-O7 -6°; C3-C5-C8-C9 -136°; C8-C9-N10-C11 -7° | 0.00 |
| 2 | C1-O2-C3-O4 1°; O2-C3-C5-C6 -127°; C3-C5-C6-O7 128°; C3-C5-C8-C9 -132°; C8-C9-N10-C11 -7° | 0.22 |
| 3 | C1-O2-C3-O4 1°; O2-C3-C5-C6 -130°; C3-C5-C6-O7 129°; C3-C5-C8-C9 -129°; C8-C9-N10-C11 9° | 0.24 |
| 4 | C1-O2-C3-O4 1°; O2-C3-C5-C6 -136°; C3-C5-C6-O7 134°; C3-C5-C8-C9 27°; C8-C9-N10-C11 -10° | 0.35 |
| 5 | C1-O2-C3-O4 3°; O2-C3-C5-C6 81°; C3-C5-C6-O7 -5°; C3-C5-C8-C9 -127°; C8-C9-N10-C11 -8° | 0.48 |

COC(=O)[C@H](C=O)/C=C\N(C)C:

| conformer | shape | energy above the lowest (kcal/mol) |
| --- | --- | --- |
| 1 | C1-O2-C3-O4 0°; O2-C3-C5-C6 -113°; C3-C5-C6-O7 131°; C3-C5-C8-C9 -156°; C8-C9-N10-C11 11° | 0.00 |
| 2 | C1-O2-C3-O4 1°; O2-C3-C5-C6 -120°; C3-C5-C6-O7 130°; C3-C5-C8-C9 -136°; C8-C9-N10-C11 -61° | 0.93 |
| 3 | C1-O2-C3-O4 -5°; O2-C3-C5-C6 -84°; C3-C5-C6-O7 6°; C3-C5-C8-C9 100°; C8-C9-N10-C11 -89° | 0.94 |
| 4 | C1-O2-C3-O4 1°; O2-C3-C5-C6 -125°; C3-C5-C6-O7 132°; C3-C5-C8-C9 -134°; C8-C9-N10-C11 -67° | 0.94 |
| 5 | C1-O2-C3-O4 -7°; O2-C3-C5-C6 69°; C3-C5-C6-O7 -138°; C3-C5-C8-C9 -36°; C8-C9-N10-C11 -71° | 2.01 |

O=C(OCc1ccc(Cl)cc1)OCC1CCC1:

| conformer | shape | energy above the lowest (kcal/mol) |
| --- | --- | --- |
| 1 | O1-C2-O3-C4 -5°; C2-O3-C4-C5 -81°; O3-C4-C5-C6 103°; O1-C2-O12-C13 3°; C2-O12-C13-C14 80° | 0.00 |
| 2 | O1-C2-O3-C4 -5°; C2-O3-C4-C5 -81°; O3-C4-C5-C6 -77°; O1-C2-O12-C13 0°; C2-O12-C13-C14 178° | 0.06 |
| 3 | O1-C2-O3-C4 -4°; C2-O3-C4-C5 -83°; O3-C4-C5-C6 -79°; O1-C2-O12-C13 -1°; C2-O12-C13-C14 177° | 0.19 |
| 4 | O1-C2-O3-C4 5°; C2-O3-C4-C5 83°; O3-C4-C5-C6 80°; O1-C2-O12-C13 1°; C2-O12-C13-C14 -180° | 0.22 |
| 5 | O1-C2-O3-C4 -5°; C2-O3-C4-C5 -83°; O3-C4-C5-C6 -81°; O1-C2-O12-C13 -2°; C2-O12-C13-C14 -83° | 0.22 |

N#CC[C@H](O)[C@H](O)B(O)O:

| conformer | shape | energy above the lowest (kcal/mol) |
| --- | --- | --- |
| 1 | C2-C3-C4-O5 -59°; C3-C4-O5-H14 60°; C3-C4-C6-O7 -54°; C4-C6-O7-H16 -138°; C4-C6-B8-O9 -41°; hydrogen bond O7-H···O10 2.16 Å; hydrogen bond O9-H···O5 1.98 Å | 0.00 |
| 2 | C2-C3-C4-O5 -69°; C3-C4-O5-H14 180°; C3-C4-C6-O7 -175°; C4-C6-O7-H16 -128°; C4-C6-B8-O9 112°; hydrogen bond O7-H···O9 2.10 Å | 6.05 |
| 3 | C2-C3-C4-O5 -175°; C3-C4-O5-H14 -160°; C3-C4-C6-O7 55°; C4-C6-O7-H16 -131°; C4-C6-B8-O9 -54°; hydrogen bond O7-H···O10 2.13 Å | 6.64 |
| 4 | C2-C3-C4-O5 58°; C3-C4-O5-H14 -67°; C3-C4-C6-O7 -61°; C4-C6-O7-H16 -96°; C4-C6-B8-O9 -94°; hydrogen bond O7-H···O10 2.26 Å | 7.30 |
| 5 | C2-C3-C4-O5 -170°; C3-C4-O5-H14 169°; C3-C4-C6-O7 59°; C4-C6-O7-H16 50°; C4-C6-B8-O9 118° | 7.62 |

COCC[C@H](CC=O)c1ccc(N)cc1:

| conformer | shape | energy above the lowest (kcal/mol) |
| --- | --- | --- |
| 1 | C1-O2-C3-C4 177°; O2-C3-C4-C5 -52°; C3-C4-C5-C6 -51°; C4-C5-C6-C7 83°; C5-C6-C7-O8 -130° | 0.00 |
| 2 | C1-O2-C3-C4 -177°; O2-C3-C4-C5 59°; C3-C4-C5-C6 -178°; C4-C5-C6-C7 175°; C5-C6-C7-O8 -124° | 0.22 |
| 3 | C1-O2-C3-C4 66°; O2-C3-C4-C5 53°; C3-C4-C5-C6 -173°; C4-C5-C6-C7 71°; C5-C6-C7-O8 4° | 0.28 |
| 4 | C1-O2-C3-C4 -178°; O2-C3-C4-C5 -54°; C3-C4-C5-C6 -57°; C4-C5-C6-C7 -178°; C5-C6-C7-O8 135° | 1.09 |
| 5 | C1-O2-C3-C4 -177°; O2-C3-C4-C5 58°; C3-C4-C5-C6 -176°; C4-C5-C6-C7 -69°; C5-C6-C7-O8 94° | 1.35 |